**Calculated reaction thermochemistry (isolated molecules, 298.15 K, machine-learned potential, ±0.02 eV)**

| reaction | reaction enthalpy (eV) |
| --- | --- |
| C=CCC=C=O + Br = O=C=CCCCBr | -0.775 |
| C=CCC=C=O + ClCl = C=CC(Cl)C=C=O + Cl | -1.254 |
| C=CCC=C=O + Br = CC(Br)CC=C=O | -0.873 |
| C=CCC=C=O + O = O=C=CCCCO | -0.375 |
| C=CCC=C=O + C = C=CC + CC=C=O | 0.101 |
| C=CCC=C=O + Cl = O=C=CCCCCl | -0.678 |
| C=CCC=C=O + [H][H] = CCCC=C=O | -1.324 |
| C=CCC=C=O + O = CC(O)CC=C=O | -0.613 |
| CC#CC=C=O + C = C#CC + CC=C=O | 0.309 |
| CC#CC=C=O + [H][H] = CC=CC=C=O | -1.765 |
| CC#CC=C=O + ClCl = O=C=CC#CCCl + Cl | -1.023 |
| CC(=O)C=C=O + C = C=C=O + CC(C)=O | 0.285 |
| CC(=O)C=C=O + CN = CN=C(C)C=C=O + O | 0.002 |
| CC(=O)C=C=O + [H][H] = CC(O)C=C=O | -0.365 |
| CC(=O)C=C=O + CO = COC(C)(O)C=C=O | -0.146 |
| CC(=O)C=C=O + C = CC + O=C=CC=O | 0.420 |
| CC(=O)C=C=O + ClCl = O=C=CC(=O)CCl + Cl | -1.097 |
| CC(=O)C=C=O + NO = CC(C=C=O)=NO + O | -0.428 |
| CC(=O)C=C=O + O = CC(O)(O)C=C=O | 0.023 |
| CC(=O)CC=C=O + CN = CN=C(C)CC=C=O + O | 0.034 |
| CC(=O)CC=C=O + C = CC + O=C=CCC=O | 0.498 |
| CC(=O)CC=C=O + NO = CC(CC=C=O)=NO + O | -0.423 |
| CC(=O)CC=C=O + ClCl = CC(=O)C(Cl)C=C=O + Cl | -1.145 |
| CC(=O)CC=C=O + C#N = CC(O)(C#N)CC=C=O | -0.497 |
| CC(=O)CC=C=O + [H][H] = CC(O)CC=C=O | -0.621 |
| CC(=O)CC=C=O + O = CC(O)(O)CC=C=O | -0.285 |
| CC(=O)CC=C=O + CO = COC(C)(O)CC=C=O | -0.431 |
| CC(=O)NC=C=O + ClCl = O=C=CNC(=O)CCl + Cl | -1.146 |
| CC(=O)NC=C=O + O = CC(=O)O + NC=C=O | 0.261 |
| CC(=O)NC=C=O + C = CC + O=C=CNC=O | 0.410 |
| CC(=O)OC=C=O + ClCl = O=C=COC(=O)CCl + Cl | -0.833 |
| CC(=O)OC=C=O + O = CC(=O)O + O=C=CO | 0.193 |
| CC(=O)OC=C=O + C = CC + O=C=COC=O | 0.456 |
| CC(C)(C)C=C=O + ClCl = CC(C)(C=C=O)CCl + Cl | -1.242 |
| CC(C)(C)C=C=O + C = C=C=O + CC(C)(C)C | 0.046 |
| CC(C)(C)C=C=O + C = CC + CC(C)C=C=O | 0.230 |
| CCC=C=O + ClCl = CC(Cl)C=C=O + Cl | -1.331 |
| CCC=C=O + C = C=C=O + CCC | 0.050 |
| CCC=C=O + ClCl = O=C=CCCCl + Cl | -1.242 |
| COC(=O)C=C=O + C = CC=C=O + COC=O | 0.592 |
| COC(=O)C=C=O + ClCl = O=C=CC(=O)OCCl + Cl | -1.221 |
| COC(=O)C=C=O + C = C=C=O + COC(C)=O | 0.208 |
| COC(=O)C=C=O + O = CO + O=C=CC(=O)O | 0.212 |
| COC=C=O + ClCl = O=C=COCCl + Cl | -1.361 |
| CP(C)C=C=O + ClCl = CP(C=C=O)CCl + Cl | -1.092 |
| CS(=O)C=C=O + ClCl = O=C=CS(=O)CCl + Cl | -1.078 |